Enthalpies of isomers of C8H13NO, computed (gas phase, 298.15 K, machine-learned potential, ±0.8 kJ/mol)

| isomer | relative enthalpy (kJ/mol) |
| --- | --- |
| C#CC/C(=N\O)C(C)(C)C | 0 |
| C#CC/C(=N/O)C(C)(C)C | 12 |